**Computed bond dissociation enthalpies of CC(S)C=O (isolated molecules, 298.15 K, ±1.7 kJ/mol)**

bond  radicals formed                     bond dissociation enthalpy (kJ/mol)
C-S   C[CH]C=O + [SH] (sulfanyl radical)  270.1
C-C   [CH3] (methyl radical) + O=C[CH]S   298.6
C-C   C[CH]S + [CH]=O (formyl radical)    324.1
C-H   C[C](S)C=O + [H] (hydrogen atom)    331.2
S-H   CC([S])C=O + [H] (hydrogen atom)    367.6
C-H   CC(S)[C]=O + [H] (hydrogen atom)    379.2
C-H   [CH2]C(S)C=O + [H] (hydrogen atom)  422.6